**Computed enthalpies of homolysis (isolated molecules, 298.15 K, ±2 kJ/mol)**

**C=CC(N)OCC=CC**

bond	radicals formed	enthalpy of homolysis (kJ/mol)
C-H	[CH]=CC(N)OCC=CC + hydrogen atom ([H])	466.4
C-H	C=[C]C(N)OCC=CC + hydrogen atom ([H])	458.7
C-H	C=CC(N)OC[C]=CC + hydrogen atom ([H])	458.7
C-H	C=CC(N)OCC=[C]C + hydrogen atom ([H])	452.8
N-H	C=CC([NH])OCC=CC + hydrogen atom ([H])	430.1
C-C	[CH]=CCOC(N)C=C + methyl radical ([CH3])	426.8
C-C	[CH2]OC(N)C=C + [CH]=CC	407.6
C-C	vinyl radical ([CH]=C) + CC=CCO[CH]N	403.2
C-H	[CH2]C=CCOC(N)C=C + hydrogen atom ([H])	365.5
C-H	C=C[C](N)OCC=CC + hydrogen atom ([H])	339.5
C-H	C=CC(N)O[CH]C=CC + hydrogen atom ([H])	337.1
C-N	C=C[CH]OCC=CC + amino radical ([NH2])	305.5
C-O	C=CC(N)[O] + [CH2]C=CC	297.1
C-O	C=C[CH]N + CC=CC[O]	291.7

**C=CC(N)OCC=C[Si](C)(C)C**

bond	radicals formed	enthalpy of homolysis (kJ/mol)
C-H	[CH]=CC(N)OCC=C[Si](C)(C)C + hydrogen atom ([H])	466.6
C-H	C=[C]C(N)OCC=C[Si](C)(C)C + hydrogen atom ([H])	459.8
C-H	C=CC(N)OC[C]=C[Si](C)(C)C + hydrogen atom ([H])	445.4
N-H	C=CC([NH])OCC=C[Si](C)(C)C + hydrogen atom ([H])	431.6
C-Si	[CH]=CCOC(N)C=C + C[Si](C)C	429.5
C-H	C=CC(N)OCC=[C][Si](C)(C)C + hydrogen atom ([H])	428.6
C-H	[CH2][Si](C)(C)C=CCOC(N)C=C + hydrogen atom ([H])	424.2
C-C	vinyl radical ([CH]=C) + C[Si](C)(C)C=CCO[CH]N	404.6
C-C	[CH2]OC(N)C=C + [CH]=C[Si](C)(C)C	394.2
C-Si	C=CC(N)OCC=C[Si](C)C + methyl radical ([CH3])	381.7
C-H	C=C[C](N)OCC=C[Si](C)(C)C + hydrogen atom ([H])	340.0
C-H	C=CC(N)O[CH]C=C[Si](C)(C)C + hydrogen atom ([H])	330.5
C-N	C=C[CH]OCC=C[Si](C)(C)C + amino radical ([NH2])	306.9
C-O	C=CC(N)[O] + [CH2]C=C[Si](C)(C)C	296.5
C-O	C=C[CH]N + C[Si](C)(C)C=CC[O]	292.2

**C=CC(O)OCC=CC=O**

bond	radicals formed	enthalpy of homolysis (kJ/mol)
C-H	[CH]=CC(O)OCC=CC=O + hydrogen atom ([H])	469.1
C-H	C=[C]C(O)OCC=CC=O + hydrogen atom ([H])	464.3
C-H	C=CC(O)OC[C]=CC=O + hydrogen atom ([H])	463.5
C-H	C=CC(O)OCC=[C]C=O + hydrogen atom ([H])	461.2
O-H	C=CC([O])OCC=CC=O + hydrogen atom ([H])	450.0
C-C	[CH2]OC(O)C=C + [CH]=CC=O	418.8
C-C	vinyl radical ([CH]=C) + O=CC=CCO[CH]O	418.8
C-C	[CH]=CCOC(O)C=C + formyl radical ([CH]=O)	412.0
C-H	C=CC(O)OCC=C[C]=O + hydrogen atom ([H])	377.8
C-O	C=C[CH]OCC=CC=O + hydroxyl radical ([OH])	354.1
C-H	C=C[C](O)OCC=CC=O + hydrogen atom ([H])	350.4
C-H	C=CC(O)O[CH]C=CC=O + hydrogen atom ([H])	324.4
C-O	C=C[CH]O + [O]CC=CC=O	315.1
C-O	C=CC([O])O + [CH2]C=CC=O	288.9

**C=CC(O)OCC=CN(C)C**

bond	radicals formed	enthalpy of homolysis (kJ/mol)
C-H	[CH]=CC(O)OCC=CN(C)C + hydrogen atom ([H])	469.9
C-H	C=CC(O)OC[C]=CN(C)C + hydrogen atom ([H])	464.3
C-H	C=[C]C(O)OCC=CN(C)C + hydrogen atom ([H])	462.2
C-H	C=CC(O)OCC=[C]N(C)C + hydrogen atom ([H])	448.8
O-H	C=CC([O])OCC=CN(C)C + hydrogen atom ([H])	444.3
C-C	[CH2]OC(O)C=C + [CH]=CN(C)C	419.0
C-C	vinyl radical ([CH]=C) + CN(C)C=CCO[CH]O	413.4
C-N	[CH]=CCOC(O)C=C + C[N]C	406.3
C-H	[CH2]N(C)C=CCOC(O)C=C + hydrogen atom ([H])	385.3
C-O	C=C[CH]OCC=CN(C)C + hydroxyl radical ([OH])	351.2
C-H	C=C[C](O)OCC=CN(C)C + hydrogen atom ([H])	350.1
C-H	C=CC(O)O[CH]C=CN(C)C + hydrogen atom ([H])	347.5
C-O	C=C[CH]O + CN(C)C=CC[O]	313.8
C-O	C=CC([O])O + [CH2]C=CN(C)C	296.8
C-N	C=CC(O)OCC=C[N]C + methyl radical ([CH3])	281.5

**C=CC(O)OCC=COC(F)(F)F**

bond	radicals formed	enthalpy of homolysis (kJ/mol)
C-F	C=CC(O)OCC=CO[C](F)F + fluorine atom ([F])	535.1
C-H	C=CC(O)OC[C]=COC(F)(F)F + hydrogen atom ([H])	472.5
C-H	C=CC(O)OCC=[C]OC(F)(F)F + hydrogen atom ([H])	469.4
C-H	[CH]=CC(O)OCC=COC(F)(F)F + hydrogen atom ([H])	467.3
C-H	C=[C]C(O)OCC=COC(F)(F)F + hydrogen atom ([H])	463.8
C-O	[CH]=CCOC(O)C=C + [O]C(F)(F)F	460.3
O-H	C=CC([O])OCC=COC(F)(F)F + hydrogen atom ([H])	446.6
C-C	[CH2]OC(O)C=C + [CH]=COC(F)(F)F	424.8
C-C	vinyl radical ([CH]=C) + O[CH]OCC=COC(F)(F)F	416.4
C-O	C=C[CH]OCC=COC(F)(F)F + hydroxyl radical ([OH])	353.3
C-H	C=C[C](O)OCC=COC(F)(F)F + hydrogen atom ([H])	350.0
C-H	C=CC(O)O[CH]C=COC(F)(F)F + hydrogen atom ([H])	340.7
C-O	C=CC(O)OCC=C[O] + F[C](F)F	328.4
C-O	C=C[CH]O + [O]CC=COC(F)(F)F	314.2
C-O	C=CC([O])O + [CH2]C=COC(F)(F)F	294.9

**C=CC(OC)OCC=COc1ccccc1**

bond	radicals formed	enthalpy of homolysis (kJ/mol)
C-H	C=CC(OC)OCC=COc1cc[c]cc1 + hydrogen atom ([H])	475.2
C-H	C=CC(OC)OCC=COc1[c]cccc1 + hydrogen atom ([H])	473.2
C-H	C=CC(OC)OCC=COc1c[c]ccc1 + hydrogen atom ([H])	470.8
C-H	C=CC(OC)OC[C]=COc1ccccc1 + hydrogen atom ([H])	470.4
C-H	[CH]=CC(OC)OCC=COc1ccccc1 + hydrogen atom ([H])	466.7
C-H	C=[C]C(OC)OCC=COc1ccccc1 + hydrogen atom ([H])	462.3
C-H	C=CC(OC)OCC=[C]Oc1ccccc1 + hydrogen atom ([H])	452.8
C-C	[CH2]OC(C=C)OC + [CH]=COc1ccccc1	422.8
C-C	vinyl radical ([CH]=C) + CO[CH]OCC=COc1ccccc1	413.6
C-H	[CH2]OC(C=C)OCC=COc1ccccc1 + hydrogen atom ([H])	406.2
C-O	C=CC([O])OCC=COc1ccccc1 + methyl radical ([CH3])	349.4
C-H	C=C[C](OC)OCC=COc1ccccc1 + hydrogen atom ([H])	347.9
C-H	C=CC(OC)O[CH]C=COc1ccccc1 + hydrogen atom ([H])	341.8
C-O	[CH]=CCOC(C=C)OC + phenoxy radical ([O]c1ccccc1)	337.7
C-O	C=CC(OC)OCC=C[O] + phenyl radical ([c]1ccccc1)	327.0
C-O	C=C[CH]OC + [O]CC=COc1ccccc1	311.5
C-O	C=C[CH]OCC=COc1ccccc1 + methoxy radical (C[O])	308.3
C-O	C=CC([O])OC + [CH2]C=COc1ccccc1	290.9

**C=CC(OC)OCC=Cc1ccc(Cl)cc1**

bond	radicals formed	enthalpy of homolysis (kJ/mol)
C-C	[CH]=CCOC(C=C)OC + Clc1cc[c]cc1	495.4
C-H	C=CC(OC)OCC=Cc1c[c]c(Cl)cc1 + hydrogen atom ([H])	477.8
C-H	C=CC(OC)OCC=Cc1[c]cc(Cl)cc1 + hydrogen atom ([H])	468.8
C-H	[CH]=CC(OC)OCC=Cc1ccc(Cl)cc1 + hydrogen atom ([H])	466.7
C-H	C=[C]C(OC)OCC=Cc1ccc(Cl)cc1 + hydrogen atom ([H])	462.8
C-H	C=CC(OC)OC[C]=Cc1ccc(Cl)cc1 + hydrogen atom ([H])	456.4
C-H	C=CC(OC)OCC=[C]c1ccc(Cl)cc1 + hydrogen atom ([H])	436.6
C-C	vinyl radical ([CH]=C) + CO[CH]OCC=Cc1ccc(Cl)cc1	414.7
C-C	[CH2]OC(C=C)OC + [CH]=Cc1ccc(Cl)cc1	411.5
C-Cl	C=CC(OC)OCC=Cc1cc[c]cc1 + chlorine atom ([Cl])	407.4
C-H	[CH2]OC(C=C)OCC=Cc1ccc(Cl)cc1 + hydrogen atom ([H])	406.7
C-H	C=C[C](OC)OCC=Cc1ccc(Cl)cc1 + hydrogen atom ([H])	353.1
C-O	C=CC([O])OCC=Cc1ccc(Cl)cc1 + methyl radical ([CH3])	350.2
C-H	C=CC(OC)O[CH]C=Cc1ccc(Cl)cc1 + hydrogen atom ([H])	317.4
C-O	C=C[CH]OC + [O]CC=Cc1ccc(Cl)cc1	312.7
C-O	C=C[CH]OCC=Cc1ccc(Cl)cc1 + methoxy radical (C[O])	309.2
C-O	C=CC([O])OC + [CH2]C=Cc1ccc(Cl)cc1	277.4

**C=CC(OC)OCC=Cc1ccc(F)cc1**

bond	radicals formed	enthalpy of homolysis (kJ/mol)
C-F	C=CC(OC)OCC=Cc1cc[c]cc1 + fluorine atom ([F])	530.9
C-C	[CH]=CCOC(C=C)OC + Fc1cc[c]cc1	495.9
C-H	C=CC(OC)OCC=Cc1c[c]c(F)cc1 + hydrogen atom ([H])	482.2
C-H	C=CC(OC)OCC=Cc1[c]cc(F)cc1 + hydrogen atom ([H])	474.1
C-H	[CH]=CC(OC)OCC=Cc1ccc(F)cc1 + hydrogen atom ([H])	466.3
C-H	C=[C]C(OC)OCC=Cc1ccc(F)cc1 + hydrogen atom ([H])	462.0
C-H	C=CC(OC)OC[C]=Cc1ccc(F)cc1 + hydrogen atom ([H])	456.8
C-H	C=CC(OC)OCC=[C]c1ccc(F)cc1 + hydrogen atom ([H])	436.9
C-C	vinyl radical ([CH]=C) + CO[CH]OCC=Cc1ccc(F)cc1	414.3
C-C	[CH2]OC(C=C)OC + [CH]=Cc1ccc(F)cc1	411.6
C-H	[CH2]OC(C=C)OCC=Cc1ccc(F)cc1 + hydrogen atom ([H])	405.3
C-H	C=C[C](OC)OCC=Cc1ccc(F)cc1 + hydrogen atom ([H])	353.5
C-O	C=CC([O])OCC=Cc1ccc(F)cc1 + methyl radical ([CH3])	349.9
C-H	C=CC(OC)O[CH]C=Cc1ccc(F)cc1 + hydrogen atom ([H])	319.3
C-O	C=C[CH]OCC=Cc1ccc(F)cc1 + methoxy radical (C[O])	316.0
C-O	C=C[CH]OC + [O]CC=Cc1ccc(F)cc1	312.9
C-O	C=CC([O])OC + [CH2]C=Cc1ccc(F)cc1	278.7